Computed vibrations (isolated molecules, harmonic)

**CO[C@H]1CCO[C@H]2SCCC[C@@]21C(=O)c1nnccc1S(N)(=O)=O, C14H19N3O5S2**

Harmonic vibrations (cm^-1): 40, 51, 56, 74, 92, 111, 117, 122, 137, 153, 161, 183, 204, 217, 223, 235, 256, 278, 301, 307, 309, 340, 357, 364, 370, 377, 380, 421, 434, 497, 499, 506, 522, 532, 552, 579, 587, 604, 634, 677, 697, 714, 771, 777, 800, 819, 838, 878, 880, 899, 912, 929, 938, 950, 1002, 1007, 1009, 1021, 1051, 1056, 1076, 1087, 1105, 1121, 1125, 1136, 1152, 1155, 1164, 1178, 1187, 1194, 1207, 1207, 1233, 1236, 1253, 1259, 1280, 1300, 1313, 1328, 1341, 1357, 1366, 1378, 1387, 1401, 1405, 1414, 1416, 1444, 1468, 1479, 1484, 1485, 1493, 1499, 1510, 1533, 1573, 1588, 1591, 1739, 2936, 2960, 2983, 3012, 3023, 3040, 3046, 3065, 3101, 3105, 3119, 3122, 3129, 3131, 3144, 3200, 3221, 3441, 3616
Zero-point energy: 212.8 kcal/mol
Entropy at 298.15 K (vibrations below 60 cm^-1 counted as 60): 639.9 J/(mol K)
Rotational constants (GHz): 0.312, 0.213, 0.165

**CO[C@H]1CCO[C@@H]2SCCC[C@]12C(=O)c1nnccc1S(N)(=O)=O, C14H19N3O5S2**

Harmonic vibrations (cm^-1): 38, 42, 67, 82, 96, 104, 122, 129, 134, 154, 170, 185, 199, 214, 220, 234, 252, 282, 290, 313, 322, 330, 346, 359, 366, 382, 401, 419, 445, 460, 469, 488, 493, 549, 563, 587, 608, 625, 636, 686, 690, 716, 744, 763, 804, 810, 836, 875, 879, 881, 914, 921, 923, 957, 977, 994, 1002, 1015, 1040, 1046, 1068, 1093, 1095, 1099, 1114, 1123, 1127, 1152, 1158, 1179, 1185, 1194, 1198, 1212, 1218, 1247, 1252, 1280, 1287, 1298, 1323, 1330, 1346, 1370, 1376, 1378, 1384, 1392, 1398, 1400, 1415, 1448, 1470, 1478, 1484, 1489, 1496, 1506, 1508, 1514, 1554, 1578, 1604, 1731, 3010, 3017, 3019, 3036, 3059, 3060, 3066, 3089, 3094, 3099, 3106, 3115, 3118, 3123, 3134, 3200, 3220, 3519, 3651
Zero-point energy: 212.9 kcal/mol
Entropy at 298.15 K (vibrations below 60 cm^-1 counted as 60): 638.6 J/(mol K)
Rotational constants (GHz): 0.356, 0.174, 0.170

**CO[C@H]1CCO[C@@H]2SCCC[C@@]12C(=O)c1nnccc1S(N)(=O)=O, C14H19N3O5S2**

Harmonic vibrations (cm^-1): 36, 48, 68, 75, 87, 90, 120, 128, 130, 150, 160, 173, 190, 214, 223, 237, 268, 278, 295, 308, 318, 337, 344, 350, 364, 369, 398, 432, 452, 461, 479, 490, 529, 531, 574, 593, 625, 643, 672, 680, 686, 710, 747, 766, 808, 822, 834, 870, 876, 889, 897, 899, 932, 960, 1000, 1003, 1013, 1026, 1050, 1058, 1076, 1093, 1106, 1118, 1120, 1130, 1140, 1145, 1157, 1164, 1186, 1190, 1207, 1217, 1221, 1244, 1263, 1274, 1291, 1308, 1329, 1341, 1357, 1371, 1379, 1382, 1383, 1394, 1410, 1420, 1433, 1453, 1476, 1480, 1489, 1492, 1503, 1503, 1505, 1518, 1578, 1597, 1598, 1724, 3003, 3016, 3030, 3041, 3048, 3056, 3060, 3064, 3066, 3089, 3107, 3121, 3128, 3137, 3140, 3201, 3221, 3480, 3627
Zero-point energy: 213.2 kcal/mol
Entropy at 298.15 K (vibrations below 60 cm^-1 counted as 60): 641.6 J/(mol K)
Rotational constants (GHz): 0.330, 0.209, 0.159